Geometry and vibrations, computed (gas phase, Å, at the energy minimum)

CP(C)[C@@H](N)[C@]1(S(N)(=O)=O)CO1, C5H13N2O3PS:

Frequencies (harmonic, cm-1): 63, 85, 90, 130, 169, 184, 197, 203, 221, 237, 246, 263, 280, 289, 304, 346, 369, 419, 429, 466, 512, 537, 577, 660, 692, 735, 741, 833, 840, 881, 895, 916, 924, 953, 972, 995, 1084, 1108, 1128, 1148, 1163, 1186, 1203, 1279, 1317, 1331, 1366, 1396, 1410, 1464, 1466, 1474, 1482, 1513, 1574, 1668, 3017, 3028, 3030, 3115, 3115, 3118, 3141, 3149, 3231, 3494, 3539, 3578, 3669
Zero-point energy: 123.9 kcal/mol
Entropy at 298.15 K (vibrations below 60 cm^-1 counted as 60): 493.6 J/(mol K)
Rotational constants (GHz): 1.157, 0.558, 0.551

25
CP(C)[C@@H](N)[C@]1(S(N)(=O)=O)CO1 C5H13N2O3PS
C -0.530 2.192 0.527
P -0.621 1.098 -0.944
C -2.408 1.234 -1.319
C -0.675 -0.560 -0.085
N -1.070 -1.561 -1.066
C 0.589 -0.902 0.689
S 2.150 -0.921 -0.191
N 2.497 0.662 -0.340
O 1.880 -1.472 -1.482
O 3.138 -1.484 0.670
C 0.529 -1.777 1.864
O 0.721 -0.360 1.989
H -1.283 1.931 1.272
H -0.693 3.220 0.204
H 0.456 2.124 0.981
H -3.018 1.084 -0.427
H -2.607 2.225 -1.724
H -2.675 0.489 -2.064
H -1.457 -0.493 0.678
H -1.253 -2.448 -0.613
H -0.313 -1.714 -1.721
H 2.302 1.035 -1.257
H 3.395 0.899 0.053
H -0.446 -2.130 2.178
H 1.391 -2.372 2.129

C[C@@]12CCCCC[C@@H]1[C@@H](/N=C/[C@@H]1CC[C@H](S(C)(=O)=O)C1)C2, C17H29NO2S:

Frequencies (harmonic, cm-1): 13, 26, 36, 48, 53, 98, 113, 129, 168, 189, 199, 210, 218, 242, 256, 265, 278, 290, 319, 320, 333, 343, 364, 373, 380, 411, 445, 472, 502, 505, 526, 539, 553, 598, 661, 700, 717, 756, 787, 796, 816, 846, 849, 866, 881, 887, 915, 920, 931, 947, 958, 970, 972, 980, 984, 997, 1005, 1016, 1027, 1032, 1059, 1069, 1086, 1095, 1108, 1120, 1123, 1137, 1163, 1172, 1174, 1182, 1189, 1208, 1220, 1229, 1235, 1248, 1263, 1270, 1289, 1293, 1296, 1309, 1313, 1325, 1329, 1340, 1347, 1351, 1361, 1367, 1367, 1380, 1384, 1385, 1396, 1399, 1402, 1408, 1421, 1462, 1464, 1481, 1482, 1483, 1488, 1490, 1494, 1496, 1502, 1504, 1511, 1517, 1716, 2981, 2999, 3003, 3010, 3012, 3018, 3020, 3030, 3038, 3041, 3046, 3051, 3052, 3057, 3060, 3061, 3064, 3067, 3074, 3081, 3085, 3094, 3107, 3114, 3115, 3119, 3133, 3167, 3175
Zero-point energy: 278.5 kcal/mol
Entropy at 298.15 K (vibrations below 60 cm^-1 counted as 60): 621.8 J/(mol K)
Rotational constants (GHz): 0.494, 0.160, 0.135

50
C[C@@]12CCCCC[C@@H]1[C@@H](/N=C/[C@@H]1CC[C@H](S(C)(=O)=O)C1)C2 C17H29NO2S
C 2.254 1.886 2.413
C 1.190 2.203 1.376
C 1.441 3.543 0.688
C 2.805 3.704 0.015
C 2.991 2.953 -1.301
C 2.746 1.445 -1.261
C 1.275 1.078 -1.051
C 0.852 1.030 0.405
C -0.650 1.225 0.712
N -1.381 0.022 1.028
C -2.405 -0.243 0.329
C -3.242 -1.475 0.546
C -2.585 -2.478 1.490
C -1.550 -3.167 0.599
C -2.262 -3.307 -0.758
S -1.195 -3.007 -2.149
C 0.091 -4.204 -1.960
O -0.609 -1.702 -2.004
O -1.924 -3.322 -3.346
C -3.409 -2.265 -0.765
C -0.264 2.105 1.915
H 2.368 2.710 3.121
H 3.226 1.698 1.957
H 1.975 0.994 2.974
H 0.650 3.731 -0.046
H 1.336 4.321 1.451
H 2.964 4.767 -0.182
H 3.591 3.411 0.715
H 4.007 3.140 -1.656
H 2.320 3.383 -2.051
H 3.363 0.983 -0.484
H 3.084 1.025 -2.210
H 0.659 1.808 -1.586
H 1.051 0.111 -1.504
H 1.183 0.092 0.860
H -1.140 1.801 -0.083
H -2.732 0.419 -0.483
H -4.219 -1.146 0.908
H -3.331 -3.198 1.831
H -2.131 -1.999 2.354
H -1.219 -4.128 0.987
H -0.686 -2.510 0.499
H -2.650 -4.313 -0.917
H 0.615 -4.028 -1.025
H -0.342 -5.200 -1.995
H 0.760 -4.054 -2.804
H -4.363 -2.788 -0.776
H -3.382 -1.624 -1.646
H -0.810 3.041 2.033
H -0.319 1.532 2.840

C[C@@]12CCCCC[C@@H]1[C@@H](/N=C/[C@H]1CC[C@H](S(C)(=O)=O)C1)C2, C17H29NO2S:

Frequencies (harmonic, cm-1): 18, 21, 33, 48, 63, 84, 115, 133, 161, 172, 200, 216, 230, 242, 258, 273, 277, 297, 305, 316, 326, 346, 359, 379, 380, 425, 438, 468, 494, 506, 520, 536, 555, 633, 650, 672, 752, 775, 794, 813, 839, 850, 856, 861, 884, 900, 919, 931, 935, 942, 961, 968, 972, 976, 983, 988, 994, 1002, 1023, 1036, 1048, 1062, 1082, 1086, 1104, 1108, 1123, 1136, 1168, 1172, 1172, 1177, 1195, 1205, 1216, 1221, 1242, 1246, 1262, 1279, 1280, 1282, 1292, 1302, 1311, 1324, 1325, 1338, 1349, 1351, 1357, 1360, 1366, 1378, 1386, 1391, 1394, 1398, 1400, 1408, 1414, 1463, 1464, 1474, 1478, 1485, 1488, 1490, 1493, 1497, 1500, 1505, 1506, 1515, 1714, 2980, 2993, 3008, 3012, 3014, 3015, 3022, 3028, 3030, 3051, 3053, 3054, 3056, 3058, 3061, 3063, 3066, 3068, 3073, 3074, 3096, 3100, 3106, 3111, 3117, 3126, 3131, 3166, 3174
Zero-point energy: 278.5 kcal/mol
Entropy at 298.15 K (vibrations below 60 cm^-1 counted as 60): 623.1 J/(mol K)
Rotational constants (GHz): 0.510, 0.138, 0.130

50
C[C@@]12CCCCC[C@@H]1[C@@H](/N=C/[C@H]1CC[C@H](S(C)(=O)=O)C1)C2 C17H29NO2S
C -0.819 2.196 0.148
C -0.249 1.805 1.504
C -0.869 2.631 2.623
C -2.320 2.281 2.963
C -2.458 1.126 3.951
C -1.995 -0.237 3.447
C -0.520 -0.313 3.054
C -0.225 0.252 1.677
C 1.285 0.251 1.319
N 1.508 -0.167 -0.047
C 2.271 -1.160 -0.249
C 2.489 -1.736 -1.617
C 1.735 -3.071 -1.738
C 0.278 -2.645 -1.929
C 0.357 -1.297 -2.685
S -0.329 -1.503 -4.311
C -0.142 0.094 -5.046
O 0.493 -2.428 -5.043
O -1.735 -1.763 -4.177
C 1.843 -0.896 -2.717
C 1.302 1.786 1.478
H -0.647 3.257 -0.045
H -1.893 2.011 0.099
H -0.339 1.622 -0.644
H -0.802 3.683 2.329
H -0.267 2.533 3.531
H -2.802 3.158 3.399
H -2.877 2.052 2.050
H -3.505 1.044 4.252
H -1.896 1.376 4.856
H -2.604 -0.535 2.587
H -2.190 -0.972 4.230
H 0.092 0.188 3.811
H -0.204 -1.360 3.052
H -0.834 -0.273 0.936
H 1.916 -0.308 2.022
H 2.768 -1.676 0.584
H 3.560 -1.870 -1.777
H 2.089 -3.599 -2.623
H 1.874 -3.721 -0.874
H -0.308 -3.389 -2.465
H -0.206 -2.476 -0.968
H -0.255 -0.538 -2.200
H -0.684 0.823 -4.450
H 0.914 0.340 -5.113
H -0.577 0.017 -6.039
H 1.977 0.171 -2.562
H 2.281 -1.184 -3.674
H 1.782 2.332 0.666
H 1.740 2.091 2.428